# Electron affinities of radicals (calculated, gas phase, 298.15 K, ±1.8 kJ/mol)

radical        anion           electron affinity (kJ/mol)
CP[NH]         CP[NH-]         130
CP[N]C(C)=O    CP[N-]C(C)=O    240
[CH2]C(=O)NPC  [CH2-]C(=O)NPC  176